## Computed bond dissociation enthalpies (isolated molecules, 298.15 K, some bonds left out, ±0.02 eV)

### C#CCC=NN

| bond | radicals formed | bond dissociation enthalpy (eV) |
| --- | --- | --- |
| C-C | [C]#C + [CH2]C=NN | 4.662 |
| C-C | C#C[CH2] + [CH]=NN | 3.523 |
| N-N | C#CCC=[N] + amino radical ([NH2]) | 2.714 |
| C-H | [C]#CCC=NN + hydrogen atom ([H]) | 5.790 |
| C-H | C#C[CH]C=NN + hydrogen atom ([H]) | 3.402 |
| C-H | C#CC[C]=NN + hydrogen atom ([H]) | 4.433 |
| N-H | C#CCC=N[NH] + hydrogen atom ([H]) | 3.938 |

### COC=NCC(F)F

| bond | radicals formed | bond dissociation enthalpy (eV) |
| --- | --- | --- |
| C-O | methyl radical ([CH3]) + [O]C=NCC(F)F | 3.355 |
| C-O | methoxy radical (C[O]) + [CH]=NCC(F)F | 4.312 |
| C-N | COC=[N] + [CH2]C(F)F | 3.663 |
| C-C | [CH2]N=COC + F[CH]F | 3.731 |
| C-F | COC=NC[CH]F + fluorine atom ([F]) | 5.287 |
| C-H | [CH2]OC=NCC(F)F + hydrogen atom ([H]) | 4.317 |
| C-H | CO[C]=NCC(F)F + hydrogen atom ([H]) | 4.489 |
| C-H | COC=N[CH]C(F)F + hydrogen atom ([H]) | 4.014 |
| C-H | COC=NC[C](F)F + hydrogen atom ([H]) | 4.455 |

### C#CCC(=O)CS

| bond | radicals formed | bond dissociation enthalpy (eV) |
| --- | --- | --- |
| C-C | [C]#C + [CH2]C(=O)CS | 5.115 |
| C-C | C#C[CH2] + O=[C]CS | 3.119 |
| C-C | C#CC[C]=O + [CH2]S | 3.392 |
| C-S | C#CCC([CH2])=O + sulfanyl radical ([SH]) | 2.943 |
| C-H | [C]#CCC(=O)CS + hydrogen atom ([H]) | 5.799 |
| C-H | C#C[CH]C(=O)CS + hydrogen atom ([H]) | 3.659 |
| C-H | C#CCC(=O)[CH]S + hydrogen atom ([H]) | 3.507 |
| S-H | C#CCC(=O)C[S] + hydrogen atom ([H]) | 3.786 |

### NC1CCSC(F)C1N

| bond | radicals formed | bond dissociation enthalpy (eV) |
| --- | --- | --- |
| C-N | amino radical ([NH2]) + NC1[CH]CCSC1F | 3.819 |
| C-F | NC1[CH]SCCC1N + fluorine atom ([F]) | 4.666 |
| C-N | NC1[CH]C(F)SCC1 + amino radical ([NH2]) | 3.817 |
| N-H | [NH]C1CCSC(F)C1N + hydrogen atom ([H]) | 4.363 |
| C-H | N[C]1CCSC(F)C1N + hydrogen atom ([H]) | 3.931 |
| C-H | NC1[CH]CSC(F)C1N + hydrogen atom ([H]) | 4.311 |
| C-H | NC1C[CH]SC(F)C1N + hydrogen atom ([H]) | 4.108 |
| C-H | NC1CCS[C](F)C1N + hydrogen atom ([H]) | 4.188 |
| C-H | N[C]1C(N)CCSC1F + hydrogen atom ([H]) | 4.101 |
| N-H | [NH]C1C(N)CCSC1F + hydrogen atom ([H]) | 4.437 |

### CS(=O)C1CC1=O

| bond | radicals formed | bond dissociation enthalpy (eV) |
| --- | --- | --- |
| C-S | methyl radical ([CH3]) + O=[S]C1CC1=O | 2.365 |
| C-H | [CH2]S(=O)C1CC1=O + hydrogen atom ([H]) | 4.456 |

### C=CC1NC1CCO

| bond | radicals formed | bond dissociation enthalpy (eV) |
| --- | --- | --- |
| C-C | vinyl radical ([CH]=C) + OCCC1[CH]N1 | 4.619 |
| C-C | C=CC1[CH]N1 + [CH2]CO | 4.238 |
| C-C | [CH2]C1NC1C=C + [CH2]O | 3.738 |
| C-O | [CH2]CC1NC1C=C + hydroxyl radical ([OH]) | 4.170 |
| C-H | [CH]=CC1NC1CCO + hydrogen atom ([H]) | 4.854 |
| C-H | C=[C]C1NC1CCO + hydrogen atom ([H]) | 4.647 |
| C-H | C=C[C]1NC1CCO + hydrogen atom ([H]) | 3.999 |
| N-H | C=CC1[N]C1CCO + hydrogen atom ([H]) | 4.144 |
| C-H | C=CC1N[C]1CCO + hydrogen atom ([H]) | 4.477 |
| C-H | C=CC1NC1[CH]CO + hydrogen atom ([H]) | 4.264 |
| C-H | C=CC1NC1C[CH]O + hydrogen atom ([H]) | 4.027 |
| O-H | C=CC1NC1CC[O] + hydrogen atom ([H]) | 4.611 |

### CP(C)C=CC(=O)O

| bond | radicals formed | bond dissociation enthalpy (eV) |
| --- | --- | --- |
| C-P | methyl radical ([CH3]) + C[P]C=CC(=O)O | 2.955 |
| C-P | C[P]C + [CH]=CC(=O)O | 3.669 |
| C-C | [CH]=CP(C)C + O=[C]O | 4.426 |
| C-O | CP(C)C=C[C]=O + hydroxyl radical ([OH]) | 4.646 |
| C-H | [CH2]P(C)C=CC(=O)O + hydrogen atom ([H]) | 4.248 |
| C-H | CP(C)[C]=CC(=O)O + hydrogen atom ([H]) | 4.448 |
| C-H | CP(C)C=[C]C(=O)O + hydrogen atom ([H]) | 4.758 |
| O-H | CP(C)C=CC([O])=O + hydrogen atom ([H]) | 4.673 |

### CS(=O)C1CCC1F

| bond | radicals formed | bond dissociation enthalpy (eV) |
| --- | --- | --- |
| C-S | methyl radical ([CH3]) + O=[S]C1CCC1F | 2.390 |
| C-S | C[S]=O + FC1[CH]CC1 | 2.492 |
| C-F | CS(=O)C1[CH]CC1 + fluorine atom ([F]) | 5.029 |
| C-H | [CH2]S(=O)C1CCC1F + hydrogen atom ([H]) | 4.417 |
| C-H | CS(=O)[C]1CCC1F + hydrogen atom ([H]) | 4.396 |
| C-H | CS(=O)C1[CH]CC1F + hydrogen atom ([H]) | 4.406 |
| C-H | CS(=O)C1C[CH]C1F + hydrogen atom ([H]) | 4.418 |
| C-H | CS(=O)C1CC[C]1F + hydrogen atom ([H]) | 4.345 |